# Conformers, computed (isolated molecules, atoms numbered as in the SMILES, hydrogens last, machine-learned potential, ±0.1 kcal/mol)

## CC(=O)N[C@@H]1O[C@H]2[C@@](Cl)(C(N)=O)S[C@@]2(Cl)[C@]1(F)NO

conformer  shape                                                                                                                               ΔE (kcal/mol)
1          C1-C2-N4-C5 179°; C2-N4-C5-O6 -159°; C7-C8-C10-N11 95°; C8-C10-N11-H26 -15°; C14-C16-N18-O19 172°; hydrogen bond O19-H···O3 1.80 Å  0.00
2          C1-C2-N4-C5 166°; C2-N4-C5-O6 -102°; C7-C8-C10-N11 98°; C8-C10-N11-H26 -5°; C14-C16-N18-O19 -67°; hydrogen bond N4-H···O19 2.29 Å   0.18
3          C1-C2-N4-C5 173°; C2-N4-C5-O6 -158°; C7-C8-C10-N11 95°; C8-C10-N11-H26 -12°; C14-C16-N18-O19 66°; hydrogen bond N18-H···O3 2.27 Å   0.67
4          C1-C2-N4-C5 -173°; C2-N4-C5-O6 -98°; C7-C8-C10-N11 101°; C8-C10-N11-H26 -8°; C14-C16-N18-O19 -41°                                   1.23
5          C1-C2-N4-C5 174°; C2-N4-C5-O6 -85°; C7-C8-C10-N11 -36°; C8-C10-N11-H26 22°; C14-C16-N18-O19 -179°; hydrogen bond N11-H···O6 2.02 Å  1.24

## CS(=O)(=O)[C@@H]1O[C@@H]1c1ccc(C(F)(F)F)cc1

conformer  shape                                                     ΔE (kcal/mol)
1          C1-S2-C5-O6 23°; O6-C7-C8-C9 40°; C10-C11-C12-F13 155°    0.00
2          C1-S2-C5-O6 -72°; O6-C7-C8-C9 14°; C10-C11-C12-F13 -136°  0.00